**Conformers of Cc1ccc([C@@H](NCO)C(=O)O)cc1 (calculated, isolated molecules, atoms numbered as in the SMILES, hydrogens last, from a machine-learned potential, ±0.1 kcal/mol)**

conformer: shape | relative energy (kcal/mol)
- 1: C4-C5-C6-N7 -65°; C5-C6-N7-C8 -54°; C6-N7-C8-O9 79°; N7-C8-O9-H24 -64°; C5-C6-C10-O11 -94° | 0.00
- 2: C4-C5-C6-N7 106°; C5-C6-N7-C8 -171°; C6-N7-C8-O9 76°; N7-C8-O9-H24 51°; C5-C6-C10-O11 -99° | 0.19
- 3: C4-C5-C6-N7 -62°; C5-C6-N7-C8 -152°; C6-N7-C8-O9 63°; N7-C8-O9-H24 -169°; C5-C6-C10-O11 78°; hydrogen bond O12-H···N7 1.94 Å | 0.90
- 4: C4-C5-C6-N7 117°; C5-C6-N7-C8 -52°; C6-N7-C8-O9 -169°; N7-C8-O9-H24 47°; C5-C6-C10-O11 -93° | 1.14
- 5: C4-C5-C6-N7 135°; C5-C6-N7-C8 -79°; C6-N7-C8-O9 170°; N7-C8-O9-H24 -50°; C5-C6-C10-O11 -130° | 1.41